## Calculated isomers of C7H11ClO2 (isolated molecules, 298.15 K, ±0.8 kJ/mol)

isomer: relative enthalpy (kJ/mol)
COC[C@@H]1CC[C@@H](Cl)C1=O: 0.0
COC[C@@H]1CC[C@H](Cl)C1=O: 3.2